Computed geometry (gas phase, Å, at the energy minimum):

30
C12H15NO2
H -0.5694 2.5122 -2.0675
H -2.9393 0.0173 2.9243
H -0.2278 -4.6462 0.9698
H 1.7644 -0.2820 1.2729
N -1.4561 -2.3202 -0.8182
H -1.9529 -0.7697 0.8973
C -0.0473 1.9166 -1.3352
O -0.3594 -2.0612 1.1688
H -1.8955 0.2899 4.4248
C -0.1327 0.2201 0.3935
C -0.7633 1.0101 -0.5540
H -0.1743 -4.6647 -0.8048
C -0.9231 -0.7338 1.2499
C -0.6603 -2.7709 0.0626
C 1.9787 1.2245 -0.2229
H 1.0120 3.0679 -3.6149
C 0.0588 -4.0843 0.0828
C -1.9615 -0.0018 3.3870
C -0.8819 -0.3632 2.6983
C 1.4966 3.6749 -2.8481
O 2.1280 2.8641 -1.8779
H -1.5625 -3.0007 -1.5619
H 0.0935 -0.3776 3.1702
H 0.7585 4.3360 -2.3909
H 3.0494 1.3194 -0.1135
H 2.2834 4.2688 -3.3005
C 1.2515 0.3372 0.5486
H 1.1326 -3.9128 0.1324
H -1.8296 0.9080 -0.7045
C 1.3294 2.0222 -1.1682
SMILES: C=C[C@H](OC(C)=N)c1ccc(OC)cc1

28
C11H12N2O3
H 2.8757 -0.2361 -1.9335
H -0.4895 -4.2025 1.4392
C 1.2172 -0.5217 -0.5788
C -0.3069 -2.1154 1.5011
H 0.4683 -2.1293 2.2581
C 2.6767 1.3596 -0.5241
C -0.8276 -3.2536 1.0505
H 0.3189 1.6469 1.8624
C -2.4657 0.2133 -0.1939
C 0.8933 1.2250 1.0503
H -1.1104 -0.1727 1.8726
H -3.0020 1.9658 0.1976
C 1.9926 1.9096 0.5473
H 2.3133 2.8534 0.9585
C 2.3091 0.1532 -1.1028
O -1.6928 -0.8731 0.0277
O 4.4097 1.5859 -2.0275
H -3.9902 -0.9524 -1.1149
H -2.8565 -0.2154 -2.2390
N -2.3342 1.2664 0.5010
H 0.9135 -1.4694 -1.0020
C -3.4158 -0.0512 -1.3196
O 4.1489 3.1342 -0.5368
N 3.8330 2.0813 -1.0705
H -4.0923 0.7873 -1.4548
C 0.5032 0.0101 0.4955
C -0.6910 -0.7416 1.0419
H -1.5985 -3.2576 0.2948
SMILES: C=C[C@H](OC(C)=N)c1ccc([N+](=O)[O-])cc1

23
C9H11NOS
H 0.9965 1.3286 2.6523
C 2.1787 -1.4911 -2.2684
H -0.6621 1.5238 -0.4331
C 1.0192 -1.1996 -2.9297
C 0.7427 0.0657 -1.0019
H -3.1055 -1.4664 1.9892
H -1.4150 -1.9795 2.1622
C -1.6814 -0.2702 0.9307
S 2.2776 -0.6784 -0.7672
C 0.1425 0.9603 0.0401
C 0.1921 -0.3062 -2.1975
H -0.7794 0.0396 -2.5150
H -1.9829 -0.5533 3.0182
C -2.0815 -1.1215 2.0952
H 0.7663 -1.6083 -3.8955
C 1.1513 1.8963 0.6330
H 2.2161 2.6688 2.2653
O -0.4215 0.1786 1.1046
H 2.9807 -2.1349 -2.5873
H 1.6411 2.5374 -0.0898
H -3.2835 -0.3873 -0.0302
N -2.3627 0.0309 -0.0974
C 1.4708 1.9667 1.9223
SMILES: C=C[C@H](OC(C)=N)c1cccs1

22
C9H10O3
H -0.0287 2.2819 2.2804
C -0.6950 -1.3477 -0.2202
H 2.5214 1.6289 1.2884
O 0.6521 3.6636 -0.1977
H 2.7151 -2.3007 -1.3970
H -0.9178 -1.8548 0.7174
C 0.6492 -1.7198 -0.6685
O -0.7436 0.0804 0.0058
H 2.0308 0.9497 -0.2507
C -0.2256 0.4950 1.1812
C 1.7459 -2.0249 -1.0619
C -2.7417 -2.4921 -1.0173
H 2.8993 2.5037 -0.2258
C 2.1697 1.8882 0.2899
H -1.6138 -1.1697 -2.2104
O 0.2008 -0.2464 2.0258
C -0.2272 1.9964 1.2482
C 0.8581 2.6180 0.3701
C -1.7341 -1.6570 -1.2518
H -1.1850 2.3988 0.9307
H -3.4747 -2.7126 -1.7787
H -2.8551 -2.9788 -0.0580
SMILES: C#C[C@H](C=C)OC(=O)CC(C)=O

20
C8H8F2O2
C 0.6975 -1.9750 2.8426
H -2.3676 -0.8120 -3.4202
C -0.1105 -0.6824 0.8870
H -0.3186 -2.3006 3.0493
F 0.9586 -0.8904 3.6180
H 0.7613 2.6925 -0.3781
C 0.9423 -1.6292 1.3985
H 0.7926 3.5404 -2.6624
O -1.2482 -0.6562 1.2738
O 0.3874 0.1106 -0.0770
C 0.2265 2.6560 -2.4113
H -1.2918 1.2912 0.0592
C 0.2074 2.1962 -1.1647
C -1.2744 0.2904 -1.7700
H 0.8877 -2.5407 0.8025
C -0.5704 0.9999 -0.7050
H 1.9367 -1.2049 1.2862
C -1.8515 -0.2944 -2.6501
H -0.3234 2.1629 -3.2002
F 1.5584 -2.9543 3.2219
SMILES: C#C[C@H](C=C)OC(=O)CC(F)F

21
C9H9NO2
C -0.8089 -0.3299 0.1620
N -4.2086 0.7118 3.4957
C -2.7825 -0.5085 1.6711
H -1.9887 1.3163 0.7978
H -0.9717 0.6306 2.0408
C 2.9489 1.2381 -2.2015
O 0.1818 0.4675 -0.2770
H -2.4032 -1.4442 2.0770
C 1.6510 1.0032 -2.0408
H 0.4799 -0.7779 -1.8880
C 2.8943 -1.6255 0.0096
H 3.2882 2.0633 -2.8090
C -3.5866 0.1622 2.6913
C 1.0790 -0.1315 -1.2450
C -1.6286 0.3743 1.2099
H 0.9077 1.6354 -2.5097
H 3.6940 0.6104 -1.7339
H -3.4231 -0.7664 0.8298
H 3.6094 -2.2310 0.5095
C 2.0745 -0.9500 -0.5568
O -1.0070 -1.4484 -0.2330
SMILES: C#C[C@H](C=C)OC(=O)CCC#N